**Conformers, calculated (gas phase, atoms numbered as in the SMILES, hydrogens last, from a machine-learned potential, ±0.4 kJ/mol)**

**CC/C(O)=C\C(=O)CC(C)(C)C**

| conformer | shape | relative energy (kJ/mol) |
| --- | --- | --- |
| 1 | C1-C2-C3-O4 -91°; C2-C3-O4-H18 177°; C3-C5-C6-O7 -6°; C5-C6-C8-C9 97°; C6-C8-C9-C10 -59° | 0.00 |
| 2 | C1-C2-C3-O4 90°; C2-C3-O4-H18 -177°; C3-C5-C6-O7 8°; C5-C6-C8-C9 178°; C6-C8-C9-C10 -180° | 0.93 |
| 3 | C1-C2-C3-O4 -88°; C2-C3-O4-H18 -5°; C3-C5-C6-O7 -9°; C5-C6-C8-C9 99°; C6-C8-C9-C10 -177° | 3.96 |
| 4 | C1-C2-C3-O4 89°; C2-C3-O4-H18 4°; C3-C5-C6-O7 7°; C5-C6-C8-C9 96°; C6-C8-C9-C10 -57° | 4.25 |
| 5 | C1-C2-C3-O4 -88°; C2-C3-O4-H18 -4°; C3-C5-C6-O7 -10°; C5-C6-C8-C9 -176°; C6-C8-C9-C10 60° | 4.86 |

**CC/C(O)=C/C(=O)CC(C)=O**

| conformer | shape | relative energy (kJ/mol) |
| --- | --- | --- |
| 1 | C1-C2-C3-O4 61°; C2-C3-O4-H17 -179°; C3-C5-C6-O7 0°; C5-C6-C8-C9 83°; C6-C8-C9-C10 80°; hydrogen bond O4-H···O7 1.66 Å | 0.00 |
| 2 | C1-C2-C3-O4 63°; C2-C3-O4-H17 -179°; C3-C5-C6-O7 0°; C5-C6-C8-C9 75°; C6-C8-C9-C10 78°; hydrogen bond O4-H···O7 1.65 Å | 0.07 |
| 3 | C1-C2-C3-O4 -65°; C2-C3-O4-H17 180°; C3-C5-C6-O7 0°; C5-C6-C8-C9 79°; C6-C8-C9-C10 78°; hydrogen bond O4-H···O7 1.66 Å | 0.17 |
| 4 | C1-C2-C3-O4 180°; C2-C3-O4-H17 -179°; C3-C5-C6-O7 0°; C5-C6-C8-C9 79°; C6-C8-C9-C10 79°; hydrogen bond O4-H···O7 1.66 Å | 0.24 |
| 5 | C1-C2-C3-O4 -180°; C2-C3-O4-H17 -180°; C3-C5-C6-O7 0°; C5-C6-C8-C9 86°; C6-C8-C9-C10 79°; hydrogen bond O4-H···O7 1.65 Å | 0.29 |

**CC/C(O)=C\C(=O)CC(C)=O**

| conformer | shape | relative energy (kJ/mol) |
| --- | --- | --- |
| 1 | C1-C2-C3-O4 90°; C2-C3-O4-H17 -176°; C3-C5-C6-O7 9°; C5-C6-C8-C9 -75°; C6-C8-C9-C10 -82° | 0.00 |
| 2 | C1-C2-C3-O4 -88°; C2-C3-O4-H17 176°; C3-C5-C6-O7 -10°; C5-C6-C8-C9 75°; C6-C8-C9-C10 84° | 0.03 |
| 3 | C1-C2-C3-O4 93°; C2-C3-O4-H17 -178°; C3-C5-C6-O7 4°; C5-C6-C8-C9 69°; C6-C8-C9-C10 81° | 0.76 |
| 4 | C1-C2-C3-O4 91°; C2-C3-O4-H17 4°; C3-C5-C6-O7 6°; C5-C6-C8-C9 91°; C6-C8-C9-C10 80° | 7.15 |

**CC/C(O)=C/C(=O)CF**

| conformer | shape | relative energy (kJ/mol) |
| --- | --- | --- |
| 1 | C1-C2-C3-O4 -65°; C2-C3-O4-H15 179°; C3-C5-C6-O7 -1°; C5-C6-C8-F9 0°; hydrogen bond O4-H···O7 1.65 Å | 0.00 |
| 2 | C1-C2-C3-O4 180°; C2-C3-O4-H15 -180°; C3-C5-C6-O7 0°; C5-C6-C8-F9 0°; hydrogen bond O4-H···O7 1.65 Å | 0.25 |
| 3 | C1-C2-C3-O4 65°; C2-C3-O4-H15 -179°; C3-C5-C6-O7 1°; C5-C6-C8-F9 -180°; hydrogen bond O4-H···O7 1.67 Å | 9.97 |
| 4 | C1-C2-C3-O4 180°; C2-C3-O4-H15 180°; C3-C5-C6-O7 0°; C5-C6-C8-F9 180°; hydrogen bond O4-H···O7 1.67 Å | 10.27 |